## Computed bond strengths of C=CC(Cc1ccccc1)SC#N (isolated molecules, 298.15 K, ±2 kJ/mol)

bond	radicals formed	bond dissociation enthalpy (kJ/mol)
C-H	C=CC(Cc1cc[c]cc1)SC#N + [H]	473
C-H	C=CC(Cc1c[c]ccc1)SC#N + [H]	471
C-H	C=CC(Cc1[c]cccc1)SC#N + [H]	470
C-H	[CH]=CC(Cc1ccccc1)SC#N + [H]	466
C-H	C=[C]C(Cc1ccccc1)SC#N + [H]	457
C-C	[CH2]C(C=C)SC#N + [c]1ccccc1	431
C-S	C=CC([S])Cc1ccccc1 + [C]#N	431
C-C	[CH]=C + N#CS[CH]Cc1ccccc1	405
C-H	C=CC([CH]c1ccccc1)SC#N + [H]	372
C-H	C=C[C](Cc1ccccc1)SC#N + [H]	353
C-C	C=C[CH]SC#N + [CH2]c1ccccc1	265
C-S	C=C[CH]Cc1ccccc1 + N#C[S]	243